Proton affinities (calculated, gas phase, 298.15 K, ±0.5 kcal/mol)

**COC(=O)c1cc(Br)cc(C=O)n1**

ion formed: atom; proton affinity (kcal/mol)
COC(=O)c1cc(Br)cc(C=O)[nH+]1: N; 217.9
COC(=[OH+])c1cc(Br)cc(C=O)n1: O; 203.3
COC(=O)c1cc(Br)cc(C=[OH+])n1: O; 196.9

**CC(O)CCl**

CC([OH2+])CCl: O; 186.8

**FC(F)(F)C1CNC2CNOC2C1**

FC(F)(F)C1C[NH2+]C2CNOC2C1: N; 221.2
FC(F)(F)C1CNC2C[NH2+]OC2C1: N; 220.2
FC(F)(F)C1CNC2CN[OH+]C2C1: O; 198.1

**C=CC(N=C=O)C1CO1**

C=CC(N=C=O)C1C[OH+]1: O; 193.9
C=CC([NH+]=C=O)C1CO1: N; 192.9
C=CC(N=C=[OH+])C1CO1: O; 174.3

**CC(C)C(N)C(=O)NCCN**

CC(C)C(N)C(=O)NCC[NH3+]: N; 237.3
CC(C)C([NH3+])C(=O)NCCN: N; 230.1

**COC(=O)CC(=O)C(=O)O**

COC(=[OH+])CC(=O)C(=O)O: O; 199.2
COC(=O)CC(=O)C(=O)[OH2+]: O; 170.1

**O=C1OC(O)CC1Br**

OC1CC(Br)C(=[OH+])O1: O; 197.1
O=C1OC([OH2+])CC1Br: O; 180.2

**CCCOc1cccc(Cc2ccccc2)c1**

CCC[OH+]c1cccc(Cc2ccccc2)c1: O; 197.1

**O=NOc1ccc(S)cc1**

O=NOc1ccc([SH2+])cc1: S; 189.3

**OCc1cccc(OCCc2ccccc2)c1**

[OH2+]Cc1cccc(OCCc2ccccc2)c1: O; 204.5
OCc1cccc([OH+]CCc2ccccc2)c1: O; 201.7

**CC(=O)Nc1c[nH]c2cc(C=O)ccc12**

CC(=[OH+])Nc1c[nH]c2cc(C=O)ccc12: O; 214.4
CC(=O)Nc1c[nH]c2cc(C=[OH+])ccc12: O; 213.9

**CS(=O)(=O)CC(=O)C(=O)CCC(=O)O**

CS(=O)(=O)CC(=O)C(=O)CCC(O)=[OH+]: O; 207.1
CS(=O)(=O)CC(=O)C(=[OH+])CCC(=O)O: O; 204.7
CS(=O)(=[OH+])CC(=O)C(=O)CCC(=O)O: O; 203.5
CS(=O)(=O)CC(=[OH+])C(=O)CCC(=O)O: O; 199.2
CS(=O)(=O)CC(=O)C(=O)CCC(=O)[OH2+]: O; 191.4